# Calculated reaction energies (isolated molecules, 298.15 K, ±3 kJ/mol)

reaction: type; ΔH (kJ/mol); ΔG (kJ/mol)
- C#CC1CCC(=O)N1 + ClCl → C#CC1(Cl)CCC(=O)N1 + Cl: chlorination of a saturated carbon; -128.0; -125.0